Car of single atoms of Mg and O, Mg13O13, computed

Start (Å):
O (-6.71, 0.02, -0.06); O (-4.75, 0.03, 0.02); O (-2.78, 0.06, -0.04); O (-0.79, -0.10, -0.03); O (1.32, -0.02, 0.07); Mg (3.10, -0.02, 0.04); O (5.22, 0.14, 0.10); Mg (6.81, 0.40, 0.03); O (6.80, 2.42, 0.02); O (5.13, 2.81, 0.02); Mg (3.30, 2.87, 0.12); Mg (2.35, 4.78, 0.03); O (0.71, 5.46, -0.00); Mg (-1.19, 5.41, 0.00); Mg (-3.06, 4.95, 0.01); Mg (-3.77, 3.23, 0.02); Mg (-5.51, 2.81, 0.02); Mg (-6.78, 2.02, 0.11); O (-2.10, -2.17, 0.14); Mg (-5.98, -2.06, -0.07); Mg (-4.98, -3.56, 0.08); O (-3.15, -3.76, 0.01); O (6.04, -2.04, -0.03); O (2.13, -2.04, 0.02); Mg (3.14, -3.66, -0.05); Mg (5.08, -3.64, 0.03)

Relaxed: Mg10O10, Mg2O and MgO2
Energy released: 61.4 eV, ±2%

Relaxed positions (Å):
O (-4.67, -4.14, -0.54); O (-4.47, -4.12, 1.05); O (-2.60, -1.31, 0.92); O (-2.56, -1.45, -0.65); O (0.03, 3.62, -0.15); Mg (1.86, 3.14, -0.07); O (3.36, 4.31, -0.10); Mg (4.46, 2.78, 0.03); O (6.32, 3.44, 0.06); O (6.27, 4.78, -0.02); Mg (4.45, 5.82, -0.12); Mg (3.46, 8.46, -0.24); O (1.79, 9.17, -0.29); Mg (0.34, 8.11, -0.29); Mg (-0.42, 5.41, -0.23); Mg (-1.07, 2.05, -0.10); Mg (-3.56, 0.39, -0.04); Mg (-4.11, -2.44, 0.18); O (-2.25, -10.00, 0.31); Mg (-4.33, -5.86, 0.24); Mg (-3.55, -8.53, 0.21); O (-3.49, -10.49, 0.07); O (3.04, 1.57, 0.06); O (0.14, 0.57, 0.04); Mg (-0.81, -1.02, 0.15); Mg (1.95, 0.07, 0.13)

Heated to 2200 K, 1.5 ps at each temperature: Mg12O11 and MgO2


Cube of single atoms of O and Si, Si11O8

Start (Å):
O 0.03 -0.04 0.05
Si 1.85 0.03 -0.04
O 3.74 -0.05 0.00
Si 4.04 1.65 0.02
Si 3.99 3.56 -0.03
Si 2.58 4.02 -0.01
O 0.63 4.07 -0.05
O 0.07 2.69 0.08
Si 0.02 -0.01 2.96
O 2.79 -0.03 4.03
Si 3.95 0.70 4.04
O 4.07 2.60 3.97
Si 3.43 3.97 3.90
Si 1.79 4.00 4.01
O -0.03 3.84 4.02
Si 0.11 1.89 4.04
Si 3.91 -0.04 2.00
Si 4.03 4.02 2.04
O -0.07 4.07 1.93

Relaxed: Si11O8
Energy released: 5128 kJ/mol, ±2%


House of single atoms of C and N, C8N8

Start (Å):
N -2.82 0.11 0.09
C -1.54 0.04 -0.00
N -0.16 0.01 -0.00
C 1.12 0.06 -0.02
N 2.56 0.02 0.04
C 2.83 1.11 -0.02
N 2.90 2.41 -0.02
C 2.88 3.63 0.03
N 2.05 4.69 -0.04
C 1.01 5.51 -0.05
N 0.21 6.65 0.01
C -0.80 5.89 -0.08
N -1.91 4.89 0.03
C -2.70 3.85 0.07
N -2.90 2.64 0.01
C -2.79 1.32 -0.03

Relaxed: C8N8
Energy released: 1082 kJ/mol, ±2%

Relaxed positions (Å):
N (-2.45, 0.39, -0.03); C (-1.33, -0.28, -0.04); N (-0.10, 0.02, -0.02); C (1.09, -0.41, -0.02); N (2.27, 0.18, -0.01); C (2.44, 1.45, 0.01); N (2.76, 2.58, 0.02); C (3.22, 3.86, 0.03); N (2.14, 4.66, 0.03); C (1.19, 5.36, 0.03); N (0.13, 6.08, 0.03); C (-0.99, 5.45, 0.02); N (-1.99, 4.84, 0.01); C (-3.13, 4.14, -0.00); N (-2.78, 2.82, -0.01); C (-2.53, 1.68, -0.02)

Heated to 2200 K, 1.5 ps at each temperature: C3N4, C3N2 and C2N2


Table of single atoms of Be and O, Be9O13

Start (Å):
O -3.65 -2.30 0.06
O -1.83 -2.37 -0.05
O -0.16 -2.30 -0.08
O 1.55 -2.37 0.07
Be 3.27 -2.40 0.13
O 3.58 -0.95 0.10
Be 3.53 0.70 -0.05
O 3.65 2.37 0.03
Be 1.79 2.34 -0.04
Be 0.07 2.48 -0.03
O -1.51 2.44 -0.04
O -3.26 2.34 -0.11
O -3.58 1.09 -0.01
Be -3.56 -0.67 -0.10
O -3.56 -2.37 -1.70
O -3.51 -2.41 -3.51
Be -3.58 2.30 -1.76
O -3.51 2.51 -3.62
Be 3.59 -2.45 -1.84
Be 3.50 -2.41 -3.42
O 3.60 2.31 -1.80
Be 3.53 2.42 -3.57

Relaxed: Be6O5, Be3O6 and O2
Energy released: 36.1 eV, ±2%

Heated to 2200 K, 1.5 ps at each temperature: Be9O11 and O2